## Tautomeric equilibria (computed, gas phase, 298.15 K, ±1.5 kJ/mol)

| tautomer A | tautomer B | ΔH (A to B) (kJ/mol) | ΔG (A to B) (kJ/mol) |
| --- | --- | --- | --- |
| CC(O)=CC=CBr | CC(=O)CC=CBr | -25.0 | -28.2 |
| C=C(O)CC=CBr | CC(=O)CC=CBr | -50.7 | -54.9 |
| CC(O)=CC=CC=O | CC(=O)CC=CC=O | -17.4 | -20.5 |
| C=C(O)C=CC=CO | CC(=O)CC=CC=O | -61.0 | -65.9 |
| CC(=O)C=CCC=O | CC(=O)CC=CC=O | -6.8 | -7.8 |
| C=C(O)C=CCC=O | CC(=O)CC=CC=O | -50.4 | -52.7 |
| C=C(O)CC=CCC=O | CC(=O)CC=CCC=O | -45.2 | -49.6 |
| CC(=O)C=CCCC=O | CC(=O)CC=CCC=O | 9.0 | 7.9 |
| CC(O)=CC=CC=CO | CC(=O)CC=CCC=O | -37.7 | -40.1 |
| CC(O)=CC=CCC=O | CC(=O)CC=CCC=O | -25.5 | -25.8 |
| CC(=O)C=CCCN | CC(=O)CC=CCN | 9.2 | 7.4 |
| C=C(O)C=CCCN | CC(=O)CC=CCN | -32.8 | -37.2 |
| CC(O)=CC=CCN | CC(=O)CC=CCN | -24.2 | -26.9 |
| C=C(O)CC=CCN | CC(=O)CC=CCN | -49.3 | -51.9 |
| CC(=O)C=CCCS | CC(=O)CC=CCS | 5.7 | 4.1 |
| CC(O)=CC=CCS | CC(=O)CC=CCS | -23.9 | -25.7 |
| C=C(O)CC=CCS | CC(=O)CC=CCS | -48.1 | -50.3 |
| C=C(O)C=CCCS | CC(=O)CC=CCS | -34.9 | -38.9 |
| CC(O)=CC=CCS(C)(=O)=O | CC(=O)CC=CCS(C)(=O)=O | -28.1 | -34.8 |
| C=C(O)C=CCCS(C)(=O)=O | CC(=O)CC=CCS(C)(=O)=O | -45.9 | -55.2 |
| CC(=O)C=CCCS(C)(=O)=O | CC(=O)CC=CCS(C)(=O)=O | -2.3 | -4.6 |
| C=C(O)CC=CCS(C)(=O)=O | CC(=O)CC=CCS(C)(=O)=O | -53.2 | -55.1 |